## Isomers, calculated (isolated molecules, 298.15 K)

### C14H27F2NO3 (±0.3 kcal/mol)

| isomer | enthalpy above the lowest of these (kcal/mol) |
| --- | --- |
| CC[C@@]1(OC[C@@H](CCO)C(F)F)C[C@H](CCO)CN1C | 0.0 |
| CC[C@@]1(OC[C@H](CCO)C(F)F)C[C@@H](CCO)CN1C | 1.3 |
| CC[C@@]1(OC[C@H](CCO)C(F)F)C[C@H](CCO)CN1C | 0.1 |
| CC[C@@]1(OC[C@@H](CCO)C(F)F)C[C@@H](CCO)CN1C | 0.3 |

### C8H14O (±0.4 kcal/mol)

| isomer | enthalpy above the lowest of these (kcal/mol) |
| --- | --- |
| C=CC[C@@H](O)CC1CC1 | 24.0 |
| C#CC[C@@H](O)CC(C)C | 26.1 |
| C=CC[C@@H](C)CC(C)=O | 0.0 |
| CCCC(=O)CC1CC1 | 8.6 |

### C14H26N3OP (±0.3 kcal/mol)

| isomer | enthalpy above the lowest of these (kcal/mol) |
| --- | --- |
| CN[C@@]12CCC[C@@H](OC)[C@H]1[C@H](C#N)CN(P(C)C)C2 | 0.0 |
| CN[C@@]12CCC[C@@H](OC)[C@H]1[C@@H](C#N)CN(P(C)C)C2 | 9.7 |
| CN[C@@]12CCC[C@@H](OC)[C@@H]1[C@@H](C#N)CN(P(C)C)C2 | 3.0 |
| CN[C@@]12CCC[C@@H](OC)[C@@H]1[C@H](C#N)CN(P(C)C)C2 | 6.9 |

### C7H12NOP (±0.2 kcal/mol)

| isomer | enthalpy above the lowest of these (kcal/mol) |
| --- | --- |
| C=C(/C=C\C(N)=O)P(C)C | 4.7 |
| C=C(/C=C/C(N)=O)P(C)C | 0.0 |

### C9H9N3 (±0.5 kcal/mol)

| isomer | enthalpy above the lowest of these (kcal/mol) |
| --- | --- |
| Nc1nc(-c2ccccc2)c[nH]1 | 4.3 |
| C(=N\c1ccc[nH]1)/c1cc[nH]c1 | 29.6 |
| NNc1cccc2cccnc12 | 27.6 |
| c1nc2cc3c(nc2[nH]1)CCC3 | 0.0 |
| NCc1cccc2nccnc12 | 15.0 |

### C14H13NOS (±0.3 kcal/mol)

| isomer | enthalpy above the lowest of these (kcal/mol) |
| --- | --- |
| C=C[C@@H](S/C=C\c1ccc(C#N)cc1)C(C)=O | 1.1 |
| C=C[C@@H](S/C=C/c1ccc(C#N)cc1)C(C)=O | 0.0 |

### C15H18N2O2 (±0.8 kcal/mol)

| isomer | enthalpy above the lowest of these (kcal/mol) |
| --- | --- |
| O=C[C@@]12CCC[C@@H]1CCO[C@@H]2/C=N\c1ccccn1 | 31.2 |
| COc1ccccc1C(=O)N[C@@H]1CCC[C@H](C#N)C1 | 0.0 |
| CN(C)[C@@H]1C[C@@H]2C[C@@H](Oc3cccc4ncoc34)[C@@H]21 | 64.2 |

### C6H11NO3Si (±0.2 kcal/mol)

| isomer | enthalpy above the lowest of these (kcal/mol) |
| --- | --- |
| CC(=O)NCC(=O)/C=C(\O)[SiH3] | 0.0 |
| CC(=O)NCC(=O)/C=C(/O)[SiH3] | 3.8 |